Conformers (calculated, isolated molecules, atoms numbered as in the SMILES, hydrogens last, ±0.4 kJ/mol)

**C[Si](C)(C)C#CCOC(F)(F)F**

{"conformer": "1", "shape": "C6-C7-O8-C9 180°; C7-O8-C9-F10 180°", "relative_energy_kj_per_mol": 0.00}
{"conformer": "2", "shape": "C6-C7-O8-C9 -91°; C7-O8-C9-F10 56°", "relative_energy_kj_per_mol": 1.02}

**C=CC/C(=N/C)Oc1ccccc1**

{"conformer": "1", "shape": "C1-C2-C3-C4 -118°; C2-C3-C4-N5 117°; C3-C4-O7-C8 121°; C4-O7-C8-C9 -21°", "relative_energy_kj_per_mol": 0.00}
{"conformer": "2", "shape": "C1-C2-C3-C4 111°; C2-C3-C4-N5 110°; C3-C4-O7-C8 120°; C4-O7-C8-C9 -17°", "relative_energy_kj_per_mol": 1.69}
{"conformer": "3", "shape": "C1-C2-C3-C4 -129°; C2-C3-C4-N5 -6°; C3-C4-O7-C8 15°; C4-O7-C8-C9 -106°", "relative_energy_kj_per_mol": 2.04}
{"conformer": "4", "shape": "C1-C2-C3-C4 127°; C2-C3-C4-N5 70°; C3-C4-O7-C8 24°; C4-O7-C8-C9 63°", "relative_energy_kj_per_mol": 2.57}